One bond to hydrogen stretched or pressed: computed positions (Å) and forces (kJ/mol/Å, ±0.9); atoms in the order of the SMILES, hydrogens last

molecule,bond,relaxed length (Å),length (Å),"force on H, away from its neighbour (kJ/mol/Å)",energy above the relaxed shape (kJ/mol)
C[S@](=O)/C=C/C=C/O,C1–H9,1.087,0.957,623.5,35.7
O=C/C=C\C(=O)C[N+](=O)[O-],C7–H14,1.087,1.000,360.5,14.3
C#CC[C@H](C=C)N/C=C/CC(=O)O,C10–H25,1.095,1.314,-364.2,49.2
Cc1ccc([C@H]2C(=O)NC(=O)[C@H]2[S@](C)=O)cc1,C17–H30,1.082,1.190,-266.6,15.9
C/N=C(\CC(F)F)N(C)C,C10–H22,1.087,1.001,360.3,14.4
FCSCS,C4–H8,1.085,1.000,359.8,14.3

C[S@](=O)/C=C/C=C/O

16
positions, forces
C 0.036 1.664 2.639 49.8 -526.4 -276.6
S 0.786 1.999 1.039 1.9 -10.1 -2.7
O -0.228 2.719 0.236 -2.4 2.1 -0.2
C 0.805 0.320 0.476 3.0 1.4 -2.1
C 0.105 -0.007 -0.615 0.3 0.3 0.5
C 0.080 -1.320 -1.219 -2.4 3.2 -0.1
C -0.662 -1.566 -2.307 -0.2 -1.4 -2.8
O -0.765 -2.749 -2.956 0.9 -0.5 2.2
H -0.048 2.504 3.089 -53.1 548.1 292.4
H -0.941 1.218 2.469 3.4 -8.5 -4.4
H 0.682 0.996 3.208 -1.8 -6.5 -6.4
H 1.458 -0.360 1.011 -0.4 -0.3 -0.1
H -0.489 0.779 -1.072 0.0 0.2 -0.2
H 0.674 -2.112 -0.777 1.7 -2.2 1.5
H -1.265 -0.801 -2.776 -0.1 0.2 0.4
H -0.217 -3.401 -2.510 -0.7 0.4 -1.2

O=C/C=C\C(=O)C[N+](=O)[O-]

15
positions, forces
O -0.569 -3.638 1.261 -0.5 0.9 -0.2
C -0.531 -2.440 1.082 -0.1 -1.2 1.7
C -0.118 -1.892 -0.231 0.0 1.3 -0.2
C -0.134 -0.600 -0.595 0.3 1.3 -1.2
C -0.638 0.507 0.253 3.3 -3.6 2.4
O -1.453 0.375 1.137 -2.0 -1.1 1.1
C -0.141 1.915 -0.067 205.2 -142.2 234.2
N 1.240 1.887 -0.619 3.2 -4.7 7.5
O 1.381 2.092 -1.815 -3.3 1.0 0.6
O 2.131 1.616 0.169 3.3 0.7 -1.1
H -0.783 -1.731 1.878 0.1 -0.3 -0.4
H 0.257 -2.636 -0.922 0.3 -0.6 -0.7
H 0.259 -0.321 -1.565 -0.2 -0.9 1.3
H -0.729 2.337 -0.757 -212.4 152.2 -248.4
H -0.120 2.493 0.849 2.7 -2.8 3.4

C#CC[C@H](C=C)N/C=C/CC(=O)O

26
positions, forces
C -3.106 -1.816 0.517 2.7 3.9 -2.4
C -2.486 -0.940 -0.033 -2.9 -4.1 2.3
C -1.684 0.081 -0.701 -0.3 -0.1 1.6
C -0.432 -0.531 -1.369 0.5 -0.6 -2.7
C -0.825 -1.481 -2.464 1.3 -1.1 0.3
C -0.271 -2.668 -2.697 2.0 1.4 3.8
N 0.447 -1.170 -0.416 0.5 3.0 6.0
C 1.098 -0.400 0.539 0.2 -4.0 -2.7
C 1.318 0.920 0.505 17.6 15.2 4.7
C 2.086 1.619 1.577 249.4 114.4 -120.0
C 1.305 2.745 2.203 29.0 12.4 -10.1
O 0.243 3.167 1.830 -4.4 -3.9 -2.4
O 1.960 3.269 3.262 -2.3 0.2 3.4
H -3.673 -2.573 0.999 -0.1 -0.1 0.1
H -2.286 0.589 -1.456 0.2 0.1 -0.2
H -1.370 0.829 0.028 -0.3 0.9 -0.4
H 0.120 0.295 -1.824 0.2 -0.2 0.4
H -1.633 -1.136 -3.099 -1.2 0.5 -0.9
H -0.619 -3.288 -3.509 -0.3 -0.7 -1.8
H 0.545 -3.038 -2.091 -1.8 0.6 -1.2
H 0.043 -2.012 -0.034 0.2 0.9 -0.4
H 1.487 -0.983 1.365 1.9 -1.6 1.0
H 0.928 1.535 -0.293 -1.3 1.3 -0.2
H 2.385 0.933 2.370 16.7 8.3 -9.3
H 3.197 2.154 1.124 -307.8 -144.2 130.9
H 1.408 3.989 3.591 0.0 -1.8 0.0

Cc1ccc([C@H]2C(=O)NC(=O)[C@H]2[S@](C)=O)cc1

30
positions, forces
C -0.508 -3.928 2.100 -0.4 -2.4 2.4
C -0.187 -2.524 1.675 6.6 -10.5 -6.2
C -0.840 -1.434 2.247 0.6 1.9 0.0
C -0.567 -0.137 1.833 -3.8 0.7 3.5
C 0.372 0.104 0.835 1.5 -0.2 -2.4
C 0.627 1.526 0.374 1.8 0.0 1.8
C 2.120 1.728 0.132 -3.1 0.2 -4.7
O 2.996 1.831 0.945 1.7 0.1 2.4
N 2.311 1.725 -1.246 0.9 -0.6 2.9
C 1.149 1.704 -1.989 0.2 0.3 -2.6
O 1.094 1.614 -3.190 -0.7 0.3 0.9
C 0.006 1.873 -0.996 0.7 -2.3 0.3
S -1.516 0.930 -1.332 1.6 -1.2 -1.5
C -1.974 1.806 -2.825 -0.2 1.8 -1.2
O -2.452 1.384 -0.277 -1.6 0.4 1.5
C 1.033 -0.981 0.260 3.2 -8.4 -2.7
C 0.754 -2.277 0.677 119.7 -186.0 -102.8
H -1.327 -4.333 1.505 -0.3 0.3 -0.2
H -0.810 -3.962 3.145 -0.7 0.3 0.1
H 0.351 -4.584 1.970 -0.2 1.3 -0.5
H -1.574 -1.600 3.025 1.6 -0.1 -1.7
H -1.102 0.693 2.273 0.6 -0.5 -0.5
H 0.293 2.214 1.146 0.1 -0.6 -0.5
H 3.225 1.742 -1.670 -0.7 -0.2 -0.1
H -0.302 2.921 -1.020 -0.4 1.8 0.1
H -1.205 1.661 -3.580 -0.2 -0.2 0.7
H -2.103 2.860 -2.581 0.2 -0.9 -0.2
H -2.922 1.380 -3.143 0.0 0.0 0.4
H 1.775 -0.828 -0.513 1.6 1.0 -1.4
H 1.334 -3.188 0.178 -130.1 203.9 112.1

C/N=C(\CC(F)F)N(C)C

22
positions, forces
C -0.014 1.611 2.150 -0.2 -0.6 -2.1
N 0.120 0.267 1.614 -0.3 0.6 -0.3
C -0.090 0.061 0.372 -1.1 1.7 1.6
C -0.534 1.107 -0.626 -1.7 -0.5 -0.1
C 0.563 1.433 -1.608 -1.2 3.7 1.2
F 1.603 2.019 -0.959 0.0 -0.4 -0.2
F 0.107 2.334 -2.521 -0.1 -0.9 0.0
N 0.190 -1.193 -0.161 -2.5 6.8 -0.1
C -0.673 -1.722 -1.205 1.9 2.0 3.3
C 0.613 -2.197 0.798 -106.6 268.6 174.7
H -1.047 1.966 2.109 -0.7 0.7 -0.4
H 0.285 1.595 3.194 0.6 -0.3 1.5
H 0.619 2.332 1.629 0.2 0.2 0.4
H -1.406 0.776 -1.186 0.6 0.1 0.2
H -0.802 2.029 -0.117 0.7 0.0 -0.5
H 0.951 0.571 -2.146 1.5 -1.6 -1.3
H -1.680 -1.954 -0.841 0.1 -0.1 0.2
H -0.757 -1.034 -2.042 0.0 -1.3 0.1
H -0.228 -2.640 -1.582 0.1 -1.5 -1.2
H 1.415 -1.797 1.410 -4.3 3.9 2.4
H -0.199 -2.494 1.469 -2.5 6.2 4.3
H 0.937 -2.998 0.293 115.6 -287.6 -183.7

FCSCS

10
positions, forces
F 2.202 0.458 -0.369 -1.4 -0.9 -1.6
C 1.072 0.180 -1.119 0.2 1.5 2.9
S -0.340 1.109 -0.565 3.7 -1.4 -4.7
C -0.635 0.276 1.008 253.8 -178.6 -155.3
S -1.085 -1.473 0.913 1.5 -3.1 0.3
H 1.261 0.463 -2.151 0.6 0.3 -1.1
H 0.871 -0.887 -1.034 0.2 0.2 -0.1
H -1.352 0.800 1.468 -261.3 185.2 164.0
H 0.266 0.320 1.617 3.9 -3.8 -4.0
H -2.197 -1.292 0.193 -1.1 0.6 -0.5